Computed positions (Å), relaxed positions (Å), forces (eV/Å, ±0.009) and work on the way back, half of force times distance (eV), distorted molecules. Atoms in the order of the SMILES, hydrogens last

Cc1ccc(/C=C\c2ccc(C#N)cc2)cc1:

atom  x (Å)   y (Å)   z (Å)   x0 (Å)  y0 (Å)  z0 (Å)  Fx (eV/Å)  Fy (eV/Å)  Fz (eV/Å)  work (eV)
C1    -3.911  1.395   -1.890  -3.883  1.419   -1.901  2.202      1.490      -1.579     0.057
C2    -2.628  0.584   -1.761  -2.636  0.600   -1.738  -0.006     1.323      0.423      0.015
C3    -2.646  -0.763  -1.991  -2.648  -0.776  -1.961  0.088      -1.342     -0.320     0.004
C4    -1.474  -1.538  -1.891  -1.485  -1.529  -1.849  -0.424     1.969      0.709      0.026
C5    -0.293  -0.920  -1.478  -0.277  -0.932  -1.485  -0.141     -0.297     -0.554     0.003
C6    0.910   -1.752  -1.403  0.942   -1.751  -1.377  1.482      0.924      2.607      0.058
C7    1.881   -1.681  -0.418  1.913   -1.665  -0.453  -0.300     -0.213     -1.842     0.026
C8    1.968   -0.821  0.767   1.939   -0.812  0.747   -0.546     -0.697     -1.649     0.021
C9    0.860   -0.618  1.507   0.798   -0.603  1.529   -2.938     0.469      2.066      0.117
C10   0.864   0.171   2.666   0.854   0.180   2.669   0.060      0.309      -0.006     0.001
C11   2.050   0.796   3.071   2.063   0.769   3.050   0.742      -0.788     -0.847     0.024
C12   2.112   1.604   4.248   2.124   1.585   4.228   -0.177     -1.741     -2.564     0.041
N13   2.195   2.273   5.157   2.172   2.245   5.179   0.184      1.845      2.607      0.001
C14   3.227   0.557   2.307   3.214   0.555   2.291   -0.952     0.074      -0.311     0.009
C15   3.130   -0.215  1.134   3.146   -0.240  1.156   2.499      0.625      1.064      0.024
C16   -0.272  0.476   -1.264  -0.260  0.449   -1.273  1.165      -0.966     0.099      0.020
C17   -1.392  1.209   -1.406  -1.422  1.199   -1.398  -2.412     1.459      -0.250     0.028
H18   -3.836  2.339   -1.326  -3.831  2.336   -1.316  -0.098     -0.412     -0.204     -0.001
H19   -4.037  1.663   -2.976  -4.027  1.700   -2.945  -0.001     -0.126     0.994      0.013
H20   -4.753  0.867   -1.597  -4.763  0.862   -1.586  -1.501     -1.039     0.649      0.014
H21   -3.578  -1.264  -2.274  -3.575  -1.265  -2.230  0.295      0.258      0.150      0.004
H22   -1.534  -2.582  -1.986  -1.517  -2.596  -2.032  0.099      -1.139     -0.355     0.017
H23   1.057   -2.471  -2.167  1.068   -2.500  -2.151  0.072      -0.590     -0.579     0.004
H24   2.778   -2.274  -0.572  2.782   -2.299  -0.586  -0.133     -0.187     -0.092     0.003
H25   -0.104  -1.076  1.233   -0.136  -1.062  1.241   0.682      0.169      0.038      -0.010
H26   -0.035  0.350   3.261   -0.028  0.336   3.272   0.229      -0.249     -0.356     0.001
H27   4.160   1.015   2.604   4.148   1.004   2.595   -0.034     -0.078     -0.055     0.001
H28   4.046   -0.412  0.558   4.040   -0.410  0.571   -0.478     0.220      0.261      0.003
H29   0.651   0.960   -0.986  0.670   0.938   -1.016  0.162      -0.048     0.006      0.002
H30   -1.408  2.320   -1.250  -1.385  2.267   -1.232  0.186      -1.222     -0.111     0.034

Sum of the work: 0.559 eV. Energy above the relaxed shape: 0.554 eV

O=C(CC(F)F)/N=C\F:

atom  x (Å)   y (Å)   z (Å)   x0 (Å)  y0 (Å)  z0 (Å)  Fx (eV/Å)  Fy (eV/Å)  Fz (eV/Å)  work (eV)
O1    -1.328  -0.663  1.048   -1.328  -0.663  1.048   0.104      0.054      -0.024     0.000
C2    -0.768  -0.179  0.102   -0.768  -0.179  0.102   -0.232     -0.056     0.036      0.000
C3    0.726   -0.205  -0.105  0.726   -0.205  -0.105  -0.151     -0.973     -0.402     0.000
C4    1.394   -1.237  0.763   1.394   -1.237  0.763   0.566      -1.870     -1.114     0.000
F5    1.041   -2.849  0.141   1.123   -2.476  0.285   0.956      4.585      1.710      1.017
F6    2.741   -1.067  0.697   2.741   -1.067  0.697   -1.237     -0.776     -0.148     0.000
N7    -1.479  0.421   -0.963  -1.479  0.421   -0.963  0.094      -0.056     0.013      0.000
C8    -1.783  1.628   -0.947  -1.783  1.628   -0.947  -0.029     0.038      -0.026     0.000
F9    -1.450  2.467   0.042   -1.450  2.467   0.042   0.020      0.003      0.019      0.000
H10   0.964   -0.400  -1.150  0.964   -0.400  -1.150  -0.022     0.051      0.000      0.000
H11   1.114   0.784   0.149   1.114   0.784   0.149   0.137      -0.076     0.127      0.000
H12   1.089   -1.201  1.806   1.089   -1.201  1.806   -0.200     -0.921     -0.199     0.000
H13   -2.340  2.126   -1.727  -2.340  2.126   -1.727  -0.008     -0.002     0.007      0.000

Sum of the work: 1.017 eV. Energy above the relaxed shape: 1.496 eV

C=CCC[C@H](O)[C@H](O)[N+](=O)[O-]:

atom  x (Å)   y (Å)   z (Å)   x0 (Å)  y0 (Å)  z0 (Å)  Fx (eV/Å)  Fy (eV/Å)  Fz (eV/Å)  work (eV)
C1    -2.303  1.453   1.246   -2.254  1.462   1.178   3.460      3.535      -6.638     0.326
C2    -1.196  0.969   1.663   -1.158  0.941   1.728   3.408      -4.004     3.745      0.243
C3    0.292   1.075   1.142   0.229   1.141   1.200   -5.716     2.316      1.566      0.302
C4    0.906   -0.154  0.863   0.938   -0.182  0.891   -1.177     -5.860     1.706      0.087
C5    0.052   -1.115  -0.073  0.180   -1.081  -0.070  5.411      1.760      -1.704     0.374
O6    0.733   -2.362  -0.344  0.824   -2.330  -0.258  2.869      0.465      -0.553     0.114
C7    -0.041  -0.404  -1.461  -0.107  -0.459  -1.442  -3.449     -2.479     -1.237     0.170
O8    -0.601  -1.350  -2.409  -0.583  -1.384  -2.330  2.618      -2.511     2.261      0.156
N9    1.184   0.108   -2.014  1.210   0.125   -1.958  3.455      -0.589     1.068      0.070
O10   1.277   1.311   -2.043  1.326   1.337   -1.976  -0.089     1.168      -0.539     -0.005
O11   2.160   -0.643  -2.211  2.085   -0.676  -2.261  -1.118     0.000      -0.164     0.046
H12   -3.146  1.302   1.649   -3.234  1.291   1.599   -6.090     -1.213     3.126      0.196
H13   -2.343  2.036   0.252   -2.193  2.087   0.297   0.152      -0.619     1.664      0.033
H14   -1.357  0.216   2.614   -1.256  0.323   2.616   0.809      1.878      -2.071     0.139
H15   0.208   1.900   0.492   0.198   1.774   0.312   0.434      0.329      -2.056     0.162
H16   0.786   1.525   1.910   0.828   1.672   1.942   1.501      1.147      2.474      0.155
H17   1.124   -0.784  1.856   1.078   -0.753  1.811   -0.953     1.303      -1.737     0.081
H18   1.873   0.038   0.605   1.936   0.022   0.492   2.666      0.007      -1.824     0.187
H19   -0.893  -1.332  0.312   -0.801  -1.319  0.343   -1.438     -0.267     0.441      -0.061
H20   1.757   -2.204  -0.679  1.696   -2.158  -0.630  -3.984     -0.055     1.246      0.151
H21   -0.631  0.494   -1.495  -0.777  0.392   -1.389  -0.764     -0.032     0.392      0.078
H22   -0.092  -2.302  -2.084  -0.168  -2.226  -2.099  -2.009     3.721      -1.165     0.226

Sum of the work: 3.231 eV. Energy above the relaxed shape: 3.320 eV